Vibrations (calculated, gas phase, harmonic)

**N[C@]1(/C=N/O)CNCC[C@]1(O)C(=O)OCC(F)(F)F, C9H14F3N3O4**

Harmonic vibrations (cm^-1): 21, 34, 53, 70, 80, 92, 124, 163, 168, 198, 228, 241, 247, 249, 297, 317, 332, 348, 364, 387, 399, 401, 411, 434, 464, 478, 508, 533, 540, 562, 598, 636, 657, 687, 759, 799, 824, 844, 890, 898, 919, 938, 968, 973, 982, 995, 1013, 1046, 1071, 1097, 1133, 1142, 1172, 1199, 1202, 1210, 1216, 1237, 1274, 1279, 1285, 1318, 1323, 1342, 1352, 1367, 1384, 1403, 1434, 1441, 1464, 1485, 1493, 1498, 1506, 1511, 1649, 1690, 1777, 3038, 3065, 3070, 3086, 3093, 3113, 3128, 3144, 3156, 3483, 3536, 3569, 3720, 3838
Zero-point energy: 671 kJ/mol
Entropy at 298.15 K (vibrations below 60 cm^-1 counted as 60): 576.8 J/(mol K)
Rotational constants (GHz): 0.730, 0.218, 0.202

**N[C@]1(/C=N/O)CNCC[C@@]1(O)C(=O)OCC(F)(F)F, C9H14F3N3O4**

Harmonic vibrations (cm^-1): 13, 27, 45, 56, 62, 81, 133, 161, 173, 200, 230, 237, 252, 277, 283, 324, 325, 354, 362, 384, 401, 413, 418, 428, 489, 493, 524, 537, 556, 572, 579, 610, 674, 722, 751, 794, 814, 861, 870, 904, 917, 932, 964, 977, 1000, 1005, 1025, 1044, 1068, 1094, 1105, 1141, 1174, 1180, 1209, 1221, 1229, 1243, 1258, 1277, 1286, 1321, 1330, 1342, 1347, 1361, 1376, 1426, 1437, 1439, 1440, 1481, 1487, 1491, 1500, 1516, 1667, 1693, 1811, 2990, 2999, 3069, 3070, 3098, 3099, 3134, 3152, 3168, 3502, 3548, 3581, 3692, 3837
Zero-point energy: 671 kJ/mol
Entropy at 298.15 K (vibrations below 60 cm^-1 counted as 60): 579.1 J/(mol K)
Rotational constants (GHz): 0.580, 0.246, 0.220

**N[C@]1(/C=N/c2ccccc2)CCC[C@H](CO)C1, C14H20N2O**

Harmonic vibrations (cm^-1): 30, 44, 63, 110, 124, 150, 173, 211, 231, 251, 290, 296, 322, 332, 377, 414, 417, 443, 475, 504, 530, 539, 555, 604, 626, 700, 707, 713, 764, 776, 820, 848, 849, 873, 879, 882, 925, 939, 959, 982, 984, 992, 1002, 1003, 1018, 1037, 1046, 1068, 1089, 1098, 1108, 1115, 1121, 1172, 1188, 1196, 1217, 1221, 1242, 1246, 1295, 1307, 1314, 1323, 1341, 1350, 1353, 1379, 1380, 1395, 1396, 1409, 1420, 1466, 1480, 1485, 1486, 1496, 1505, 1518, 1526, 1629, 1645, 1650, 1706, 3013, 3014, 3019, 3021, 3035, 3038, 3040, 3066, 3069, 3081, 3085, 3093, 3179, 3186, 3195, 3203, 3211, 3465, 3569, 3653
Zero-point energy: 852 kJ/mol
Entropy at 298.15 K (vibrations below 60 cm^-1 counted as 60): 515.9 J/(mol K)
Rotational constants (GHz): 1.170, 0.206, 0.188

**N[C@]1(/C=N/c2ccccc2)CCC[C@@H](CO)C1, C14H20N2O**

Harmonic vibrations (cm^-1): 24, 40, 60, 95, 103, 119, 150, 181, 205, 224, 242, 246, 278, 305, 331, 373, 400, 417, 423, 457, 492, 502, 527, 551, 559, 626, 693, 708, 768, 783, 840, 849, 866, 876, 884, 898, 921, 935, 960, 976, 983, 1000, 1001, 1017, 1035, 1046, 1058, 1073, 1091, 1095, 1098, 1122, 1133, 1157, 1171, 1188, 1204, 1229, 1243, 1262, 1272, 1304, 1312, 1317, 1331, 1337, 1349, 1368, 1383, 1385, 1395, 1399, 1410, 1456, 1482, 1484, 1486, 1491, 1503, 1524, 1525, 1628, 1646, 1668, 1705, 2986, 2999, 3004, 3009, 3017, 3029, 3045, 3054, 3064, 3068, 3081, 3098, 3178, 3185, 3194, 3201, 3210, 3482, 3556, 3861
Zero-point energy: 847 kJ/mol
Entropy at 298.15 K (vibrations below 60 cm^-1 counted as 60): 535.8 J/(mol K)
Rotational constants (GHz): 1.001, 0.196, 0.180

**N[C@]1(/C=N\c2ccccc2)CCC[C@H](CO)C1, C14H20N2O**

Harmonic vibrations (cm^-1): 14, 57, 65, 83, 102, 143, 181, 198, 222, 239, 268, 269, 296, 328, 368, 399, 400, 414, 436, 455, 496, 501, 531, 564, 607, 634, 655, 711, 761, 782, 816, 843, 852, 864, 880, 889, 902, 921, 933, 965, 973, 984, 996, 999, 1015, 1036, 1046, 1065, 1089, 1097, 1110, 1130, 1137, 1157, 1170, 1182, 1188, 1218, 1230, 1232, 1296, 1302, 1308, 1320, 1326, 1351, 1354, 1378, 1381, 1386, 1401, 1408, 1420, 1440, 1482, 1487, 1488, 1503, 1510, 1514, 1521, 1624, 1644, 1657, 1712, 2981, 3011, 3015, 3024, 3026, 3034, 3067, 3074, 3084, 3085, 3098, 3111, 3180, 3184, 3194, 3198, 3211, 3492, 3578, 3840
Zero-point energy: 848 kJ/mol
Entropy at 298.15 K (vibrations below 60 cm^-1 counted as 60): 525.8 J/(mol K)
Rotational constants (GHz): 0.790, 0.309, 0.250

**N[C@]1(/C=N\c2ccccc2)CCC[C@@H](CO)C1, C14H20N2O**

Harmonic vibrations (cm^-1): 18, 52, 65, 83, 102, 126, 157, 207, 223, 247, 267, 287, 310, 325, 337, 361, 406, 413, 429, 451, 494, 511, 535, 570, 599, 631, 697, 713, 768, 782, 806, 841, 849, 858, 868, 883, 914, 918, 938, 961, 982, 983, 999, 1015, 1026, 1045, 1054, 1076, 1078, 1094, 1096, 1116, 1127, 1157, 1170, 1179, 1187, 1219, 1233, 1259, 1288, 1299, 1307, 1331, 1336, 1351, 1359, 1384, 1387, 1390, 1394, 1412, 1427, 1435, 1479, 1482, 1484, 1490, 1500, 1511, 1521, 1624, 1644, 1662, 1722, 2988, 2992, 3007, 3019, 3046, 3050, 3057, 3062, 3067, 3071, 3090, 3100, 3179, 3183, 3193, 3198, 3211, 3501, 3583, 3853
Zero-point energy: 848 kJ/mol
Entropy at 298.15 K (vibrations below 60 cm^-1 counted as 60): 528.4 J/(mol K)
Rotational constants (GHz): 0.867, 0.255, 0.225